Calculated positions (Å), relaxed molecules. Atoms in the order of the SMILES, hydrogens last

FC(F)(F)[C@H]1CC[C@H]([SiH3])CC1:

Positions:
F1 1.765 -2.370 2.342
C2 1.991 -1.883 1.112
F3 1.843 -2.903 0.256
F4 3.280 -1.520 1.070
C5 1.073 -0.730 0.791
C6 1.384 -0.147 -0.585
C7 0.463 1.032 -0.887
C8 -1.016 0.640 -0.785
Si9 -2.142 2.094 -1.149
C10 -1.308 0.034 0.593
C11 -0.391 -1.147 0.896
H12 1.283 0.026 1.554
H13 1.238 -0.923 -1.340
H14 2.427 0.165 -0.634
H15 0.671 1.838 -0.175
H16 0.687 1.425 -1.881
H17 -1.219 -0.127 -1.543
H18 -1.865 2.640 -2.494
H19 -3.559 1.679 -1.077
H20 -1.908 3.157 -0.148
H21 -2.349 -0.286 0.655
H22 -1.168 0.802 1.361
H23 -0.598 -1.541 1.891
H24 -0.585 -1.950 0.180

CP(C)C1(C)OCCO1:

Positions:
C1 2.351 -0.476 -0.272
P2 0.670 -1.196 -0.125
C3 0.702 -1.760 1.624
C4 -0.343 0.379 0.042
C5 -0.043 1.287 1.208
O6 -0.164 1.090 -1.187
C7 -1.392 1.050 -1.907
C8 -2.147 -0.086 -1.246
O9 -1.713 0.021 0.104
H10 2.633 0.128 0.590
H11 3.072 -1.287 -0.380
H12 2.392 0.137 -1.171
H13 1.173 -1.039 2.292
H14 1.249 -2.700 1.681
H15 -0.319 -1.947 1.956
H16 -0.276 0.791 2.148
H17 -0.662 2.178 1.117
H18 1.004 1.582 1.206
H19 -1.177 0.876 -2.959
H20 -1.921 1.998 -1.791
H21 -3.226 0.029 -1.263
H22 -1.860 -1.052 -1.665

O=[N+]([O-])c1ccc(/C=C\Br)cc1:

Positions:
O1 0.287 3.784 -1.224
N2 0.920 2.786 -1.537
O3 1.807 2.757 -2.377
C4 0.588 1.530 -0.854
C5 -0.412 1.532 0.105
C6 -0.724 0.343 0.746
C7 -0.043 -0.838 0.432
C8 -0.315 -2.125 1.081
C9 -1.457 -2.637 1.545
Br10 -3.155 -1.832 1.485
C11 0.980 -0.793 -0.523
C12 1.298 0.384 -1.180
H13 -0.923 2.452 0.340
H14 -1.491 0.339 1.504
H15 0.537 -2.792 1.160
H16 -1.495 -3.622 1.980
H17 1.525 -1.696 -0.758
H18 2.076 0.429 -1.925

Clc1ccc([C@@H]2N[C@H]2c2cccs2)cc1:

Positions:
Cl1 -2.989 4.546 2.220
C2 -2.304 3.198 1.376
C3 -1.486 3.424 0.278
C4 -0.934 2.336 -0.387
C5 -1.193 1.034 0.035
C6 -0.552 -0.110 -0.658
N7 -1.110 -1.445 -0.410
C8 0.231 -1.127 0.103
C9 1.433 -1.763 -0.458
C10 2.505 -2.250 0.238
C11 3.502 -2.820 -0.601
C12 3.166 -2.762 -1.921
S13 1.644 -2.007 -2.154
C14 -2.028 0.829 1.133
C15 -2.584 1.907 1.808
H16 -1.288 4.435 -0.048
H17 -0.294 2.506 -1.242
H18 -0.188 0.102 -1.657
H19 -1.023 -2.018 -1.243
H20 0.259 -1.012 1.180
H21 2.571 -2.201 1.314
H22 4.421 -3.254 -0.241
H23 3.723 -3.117 -2.771
H24 -2.250 -0.183 1.443
H25 -3.229 1.757 2.660

CP(C)(=O)CC(=O)NC[N+](=O)[O-]:

Positions:
C1 -2.799 1.591 0.391
P2 -1.135 1.012 0.048
C3 -0.114 1.571 1.411
O4 -0.626 1.392 -1.293
C5 -1.231 -0.795 0.218
C6 0.097 -1.486 -0.022
O7 0.526 -2.352 0.713
N8 0.757 -1.076 -1.151
C9 2.058 -1.554 -1.382
N10 3.109 -0.874 -0.501
O11 4.247 -1.275 -0.657
O12 2.755 -0.001 0.268
H13 -3.469 1.224 -0.383
H14 -2.800 2.679 0.367
H15 -3.143 1.250 1.367
H16 0.885 1.155 1.291
H17 -0.528 1.262 2.369
H18 -0.050 2.658 1.375
H19 -1.592 -1.091 1.201
H20 -1.944 -1.133 -0.538
H21 0.459 -0.193 -1.561
H22 2.387 -1.362 -2.397
H23 2.150 -2.606 -1.133

CO/C(Cc1ccc(C(F)(F)F)cc1)=N/CCO:

Positions:
C1 1.065 -1.972 3.165
O2 1.525 -1.710 1.840
C3 1.323 -0.454 1.392
C4 1.828 -0.300 -0.018
C5 0.720 -0.372 -1.043
C6 -0.308 -1.310 -0.918
C7 -1.318 -1.378 -1.865
C8 -1.308 -0.508 -2.953
C9 -2.408 -0.609 -3.966
F10 -3.615 -0.560 -3.389
F11 -2.359 0.375 -4.868
F12 -2.354 -1.766 -4.641
C13 -0.291 0.424 -3.093
C14 0.715 0.490 -2.135
N15 0.762 0.417 2.117
C16 0.542 1.750 1.570
C17 -0.539 2.415 2.400
O18 -0.174 2.458 3.763
H19 1.290 -3.017 3.348
H20 -0.005 -1.788 3.240
H21 1.583 -1.336 3.879
H22 2.555 -1.089 -0.204
H23 2.343 0.657 -0.110
H24 -0.319 -1.984 -0.073
H25 -2.114 -2.101 -1.760
H26 -0.288 1.100 -3.935
H27 1.502 1.226 -2.238
H28 0.238 1.728 0.520
H29 1.462 2.335 1.657
H30 -0.691 3.443 2.074
H31 -1.478 1.869 2.266
H32 0.119 1.567 3.977

N#CCCC[C@@H]1CO1:

Positions:
N1 2.566 -1.456 -1.371
C2 1.413 -1.456 -1.277
C3 -0.046 -1.405 -1.173
C4 -0.565 0.028 -1.334
C5 -0.059 0.976 -0.251
C6 -0.612 0.654 1.106
C7 0.183 0.806 2.322
O8 -0.054 -0.491 1.765
H9 -0.327 -1.812 -0.203
H10 -0.463 -2.048 -1.945
H11 -0.270 0.405 -2.313
H12 -1.656 -0.002 -1.319
H13 1.032 0.945 -0.208
H14 -0.345 1.999 -0.505
H15 -1.693 0.714 1.203
H16 -0.310 0.990 3.267
H17 1.205 1.152 2.237

C#CC[C@@H](C=O)CCl:

Positions:
C1 -1.985 1.141 1.889
C2 -1.263 0.299 1.416
C3 -0.372 -0.684 0.809
C4 0.659 -0.022 -0.103
C5 1.662 -1.029 -0.622
O6 1.777 -2.150 -0.199
C7 0.054 0.758 -1.255
Cl8 -0.823 -0.323 -2.377
H9 -2.631 1.867 2.318
H10 0.148 -1.250 1.580
H11 -0.952 -1.402 0.229
H12 1.238 0.706 0.480
H13 2.321 -0.658 -1.429
H14 -0.659 1.492 -0.895
H15 0.824 1.253 -1.842